# Computed effects of one substituent (gas phase, 298.15 K, ±2 kJ/mol)

## Bond dissociation enthalpy

{"substituent": "H", "molecule": "C#CCC=O", "product": "C#C[CH]C=O + [H]", "bond_dissociation_enthalpy_kj_per_mol": 348}
{"substituent": "formyl", "molecule": "C#CCC(=O)C=O", "product": "C#C[CH]C(=O)C=O + [H]", "bond_dissociation_enthalpy_kj_per_mol": 349}
{"substituent": "acetyl", "molecule": "C#CCC(=O)C(C)=O", "product": "C#C[CH]C(=O)C(C)=O + [H]", "bond_dissociation_enthalpy_kj_per_mol": 349}
{"substituent": "cyclopropyl", "molecule": "C#CCC(=O)C1CC1", "product": "C#C[CH]C(=O)C1CC1 + [H]", "bond_dissociation_enthalpy_kj_per_mol": 351}
{"substituent": "methyl", "molecule": "C#CCC(C)=O", "product": "C#C[CH]C(C)=O + [H]", "bond_dissociation_enthalpy_kj_per_mol": 351}
{"substituent": "allyl", "molecule": "C#CCC(=O)CC=C", "product": "C#C[CH]C(=O)CC=C + [H]", "bond_dissociation_enthalpy_kj_per_mol": 352}
{"substituent": "2-oxopropyl", "molecule": "C#CCC(=O)CC(C)=O", "product": "C#C[CH]C(=O)CC(C)=O + [H]", "bond_dissociation_enthalpy_kj_per_mol": 356}
{"substituent": "phenoxy", "molecule": "C#CCC(=O)Oc1ccccc1", "product": "C#C[CH]C(=O)Oc1ccccc1 + [H]", "bond_dissociation_enthalpy_kj_per_mol": 358}

{"substituent": "bromo", "molecule": "COCCCCCBr", "product": "COCCC[CH]CBr + [H]", "bond_dissociation_enthalpy_kj_per_mol": 400}
{"substituent": "hydroxy", "molecule": "COCCCCCO", "product": "COCCC[CH]CO + [H]", "bond_dissociation_enthalpy_kj_per_mol": 407}
{"substituent": "methylsulfonyl", "molecule": "COCCCCCS(C)(=O)=O", "product": "COCCC[CH]CS(C)(=O)=O + [H]", "bond_dissociation_enthalpy_kj_per_mol": 408}
{"substituent": "chloro", "molecule": "COCCCCCCl", "product": "COCCC[CH]CCl + [H]", "bond_dissociation_enthalpy_kj_per_mol": 411}
{"substituent": "H", "molecule": "CCCCCOC", "product": "C[CH]CCCOC + [H]", "bond_dissociation_enthalpy_kj_per_mol": 414}
{"substituent": "formyl", "molecule": "COCCCCCC=O", "product": "COCCC[CH]CC=O + [H]", "bond_dissociation_enthalpy_kj_per_mol": 414}
{"substituent": "cyclopropyl", "molecule": "COCCCCCC1CC1", "product": "COCCC[CH]CC1CC1 + [H]", "bond_dissociation_enthalpy_kj_per_mol": 414}
{"substituent": "methoxycarbonyl", "molecule": "COCCCCCC(=O)OC", "product": "COCCC[CH]CC(=O)OC + [H]", "bond_dissociation_enthalpy_kj_per_mol": 416}

## Deprotonation enthalpy

{"substituent": "formyl", "molecule": "C=CCC(N)CC=O", "product": "C=CCC([NH-])CC=O", "deprotonation_enthalpy_kj_per_mol": 1599}
{"substituent": "fluoro", "molecule": "C=CCC(N)CF", "product": "C=CCC([NH-])CF", "deprotonation_enthalpy_kj_per_mol": 1611}
{"substituent": "methylthio", "molecule": "C=CCC(N)CSC", "product": "C=CCC([NH-])CSC", "deprotonation_enthalpy_kj_per_mol": 1615}
{"substituent": "methoxycarbonyl", "molecule": "C=CCC(N)CC(=O)OC", "product": "C=CCC([NH-])CC(=O)OC", "deprotonation_enthalpy_kj_per_mol": 1620}
{"substituent": "phenyl", "molecule": "C=CCC(N)Cc1ccccc1", "product": "C=CCC([NH-])Cc1ccccc1", "deprotonation_enthalpy_kj_per_mol": 1624}
{"substituent": "cyclopropyl", "molecule": "C=CCC(N)CC1CC1", "product": "C=CCC([NH-])CC1CC1", "deprotonation_enthalpy_kj_per_mol": 1631}
{"substituent": "ethyl", "molecule": "C=CCC(N)CCC", "product": "C=CCC([NH-])CCC", "deprotonation_enthalpy_kj_per_mol": 1635}
{"substituent": "H", "molecule": "C=CCC(C)N", "product": "C=CCC(C)[NH-]", "deprotonation_enthalpy_kj_per_mol": 1639}